Computed conformers (gas phase, atoms numbered as in the SMILES, hydrogens last, ±0.004 eV):

**C=C[C@H](OC(=O)COC)OC(F)(F)F**

conformer: shape | ΔE (eV)
1: C1-C2-C3-O4 -120°; C2-C3-O4-C5 131°; C3-O4-C5-O6 -4°; O4-C5-C7-O8 178°; C5-C7-O8-C9 75° | 0.000
2: C1-C2-C3-O4 -7°; C2-C3-O4-C5 131°; C3-O4-C5-O6 -3°; O4-C5-C7-O8 -6°; C5-C7-O8-C9 -78° | 0.030
3: C1-C2-C3-O4 -123°; C2-C3-O4-C5 156°; C3-O4-C5-O6 -5°; O4-C5-C7-O8 175°; C5-C7-O8-C9 75° | 0.046
4: C1-C2-C3-O4 -118°; C2-C3-O4-C5 122°; C3-O4-C5-O6 -3°; O4-C5-C7-O8 16°; C5-C7-O8-C9 74° | 0.054
5: C1-C2-C3-O4 -113°; C2-C3-O4-C5 104°; C3-O4-C5-O6 -3°; O4-C5-C7-O8 177°; C5-C7-O8-C9 -180° | 0.077

**C=C[C@H](OC(=O)COc1ccccc1)C(=O)O**

1: C1-C2-C3-O4 7°; C2-C3-O4-C5 173°; C3-O4-C5-O6 -6°; O4-C5-C7-O8 13°; C5-C7-O8-C9 -81° | 0.000
2: C1-C2-C3-O4 117°; C2-C3-O4-C5 172°; C3-O4-C5-O6 -4°; O4-C5-C7-O8 2°; C5-C7-O8-C9 -80° | 0.084
3: C1-C2-C3-O4 4°; C2-C3-O4-C5 169°; C3-O4-C5-O6 -5°; O4-C5-C7-O8 175°; C5-C7-O8-C9 -180° | 0.093
4: C1-C2-C3-O4 -111°; C2-C3-O4-C5 92°; C3-O4-C5-O6 -2°; O4-C5-C7-O8 -21°; C5-C7-O8-C9 -62° | 0.102
5: C1-C2-C3-O4 117°; C2-C3-O4-C5 171°; C3-O4-C5-O6 -6°; O4-C5-C7-O8 168°; C5-C7-O8-C9 -74° | 0.107

**C=C[C@H](OC(=O)COc1ccccc1)C1CCC1**

1: C1-C2-C3-O4 6°; C2-C3-O4-C5 95°; C3-O4-C5-O6 4°; O4-C5-C7-O8 -13°; C5-C7-O8-C9 -72° | 0.000
2: C1-C2-C3-O4 -113°; C2-C3-O4-C5 85°; C3-O4-C5-O6 -3°; O4-C5-C7-O8 -32°; C5-C7-O8-C9 -65° | 0.001
3: C1-C2-C3-O4 -121°; C2-C3-O4-C5 85°; C3-O4-C5-O6 9°; O4-C5-C7-O8 25°; C5-C7-O8-C9 65° | 0.020
4: C1-C2-C3-O4 -2°; C2-C3-O4-C5 134°; C3-O4-C5-O6 -1°; O4-C5-C7-O8 -168°; C5-C7-O8-C9 71° | 0.040
5: C1-C2-C3-O4 -123°; C2-C3-O4-C5 137°; C3-O4-C5-O6 0°; O4-C5-C7-O8 175°; C5-C7-O8-C9 -75° | 0.068

**C=C[C@H](OC(=O)COc1ccccc1)N(C)C**

1: C1-C2-C3-O4 -124°; C2-C3-O4-C5 131°; C3-O4-C5-O6 -1°; O4-C5-C7-O8 -21°; C5-C7-O8-C9 -66° | 0.000
2: C1-C2-C3-O4 -118°; C2-C3-O4-C5 108°; C3-O4-C5-O6 0°; O4-C5-C7-O8 -21°; C5-C7-O8-C9 -67° | 0.009
3: C1-C2-C3-O4 -4°; C2-C3-O4-C5 130°; C3-O4-C5-O6 -3°; O4-C5-C7-O8 -13°; C5-C7-O8-C9 179° | 0.055
4: C1-C2-C3-O4 -8°; C2-C3-O4-C5 106°; C3-O4-C5-O6 -2°; O4-C5-C7-O8 178°; C5-C7-O8-C9 -179° | 0.073
5: C1-C2-C3-O4 -109°; C2-C3-O4-C5 89°; C3-O4-C5-O6 2°; O4-C5-C7-O8 -170°; C5-C7-O8-C9 73° | 0.077

**C=C[C@H](OC(=O)COc1ccccc1)[Si](C)(C)C**

1: C1-C2-C3-O4 -138°; C2-C3-O4-C5 143°; C3-O4-C5-O6 1°; O4-C5-C7-O8 -19°; C5-C7-O8-C9 -67° | 0.000
2: C1-C2-C3-O4 -132°; C2-C3-O4-C5 86°; C3-O4-C5-O6 0°; O4-C5-C7-O8 -26°; C5-C7-O8-C9 -66° | 0.003
3: C1-C2-C3-O4 11°; C2-C3-O4-C5 145°; C3-O4-C5-O6 4°; O4-C5-C7-O8 -152°; C5-C7-O8-C9 69° | 0.047
4: C1-C2-C3-O4 9°; C2-C3-O4-C5 138°; C3-O4-C5-O6 0°; O4-C5-C7-O8 176°; C5-C7-O8-C9 -75° | 0.071
5: C1-C2-C3-O4 9°; C2-C3-O4-C5 131°; C3-O4-C5-O6 0°; O4-C5-C7-O8 -13°; C5-C7-O8-C9 176° | 0.097

**C=C[C@H](OC(=O)CP(C)C)B(O)O**

1: C1-C2-C3-O4 5°; C2-C3-O4-C5 165°; C3-O4-C5-O6 -7°; O4-C5-C7-P8 -86°; C5-C7-P8-C9 -81° | 0.000
2: C1-C2-C3-O4 7°; C2-C3-O4-C5 87°; C3-O4-C5-O6 4°; O4-C5-C7-P8 86°; C5-C7-P8-C9 170° | 0.040
3: C1-C2-C3-O4 9°; C2-C3-O4-C5 -175°; C3-O4-C5-O6 8°; O4-C5-C7-P8 -105°; C5-C7-P8-C9 39° | 0.073